Calculated reaction enthalpies from bond strengths (isolated molecules, 298.15 K, bond dissociation enthalpies in kJ/mol, from a machine-learned potential, ±2 kJ/mol)

OB(O)OCc1ccco1 + methane, C -> 2-methylfuran, Cc1ccco1 + COB(O)O
Broken: C-C in OB(O)OCc1ccco1 453.5, C-H in methane, C 438.0
Formed: C-C in 2-methylfuran, Cc1ccco1 472.5, C-H in COB(O)O 408.5
ΔH = 891.5 - 881.0 = 10.5 kJ/mol